Reaction enthalpies from bond strengths, calculated (isolated molecules, 298.15 K, bond dissociation enthalpies in kJ/mol, ±2 kJ/mol)

CC(=O)C1CCCCC1C(C)C + [H][H] -> CCC + CC(=O)C1CCCCC1
Broken: C-C in CC(=O)C1CCCCC1C(C)C 357.6, H-H in [H][H] 435.4
Formed: C-H in CCC 411.8, C-H in CC(=O)C1CCCCC1 413.8
ΔH = 793.0 - 825.6 = -32.6 kJ/mol